Conformers, calculated (gas phase, atoms numbered as in the SMILES, hydrogens last, ±0.1 kcal/mol):

C1CC1[C@@H]1CO[C@@H](C2CC2)C1:

conformer,shape,relative energy (kcal/mol)
1,C2-C3-C4-C5 -94°; O6-C7-C8-C9 39°,0.00
2,C2-C3-C4-C5 -158°; O6-C7-C8-C9 -37°,0.00
3,C2-C3-C4-C5 -156°; O6-C7-C8-C9 93°,1.03
4,C2-C3-C4-C5 147°; O6-C7-C8-C9 35°,1.17
5,C2-C3-C4-C5 147°; O6-C7-C8-C9 -148°,1.32

C1CC1[C@@H]1CO[C@H](C2CC2)C1:

conformer,shape,relative energy (kcal/mol)
1,C2-C3-C4-C5 -88°; O6-C7-C8-C9 -39°,0.00
2,C2-C3-C4-C5 -156°; O6-C7-C8-C9 152°,0.27
3,C2-C3-C4-C5 147°; O6-C7-C8-C9 32°,0.99
4,C2-C3-C4-C5 148°; O6-C7-C8-C9 151°,1.27
5,C2-C3-C4-C5 44°; O6-C7-C8-C9 154°,1.46

C=C[C@@H]1C[C@H](C(F)(F)F)CO1:

conformer,shape,relative energy (kcal/mol)
1,C1-C2-C3-C4 -116°; C4-C5-C6-F7 180°,0.00
2,C1-C2-C3-C4 113°; C4-C5-C6-F7 179°,0.41
3,C1-C2-C3-C4 -18°; C4-C5-C6-F7 179°,0.94
4,C1-C2-C3-C4 116°; C4-C5-C6-F7 -56°,1.12

C=C[C@@H]1C[C@@H](C)CO1:

conformer,shape,relative energy (kcal/mol)
1,C1-C2-C3-C4 114°,0.00
2,C1-C2-C3-C4 -117°,0.50
3,C1-C2-C3-C4 116°,0.59
4,C1-C2-C3-C4 -123°,0.64
5,C1-C2-C3-C4 -20°,1.61